# Bonds broken and formed (computed, gas phase, 298.15 K, bond dissociation enthalpies in kJ/mol, machine-learned potential, ±2 kJ/mol)

CN(C)c1cc(Br)no1 + CCl -> CBr + CN(C)c1cc(Cl)no1: ΔH -6 kJ/mol
  broken: Br-C in CN(C)c1cc(Br)no1 347, C-Cl in CCl 350
  formed: Br-C in CBr 294, C-Cl in CN(C)c1cc(Cl)no1 409